Calculated positions (Å) and forces (eV/Å, ±0.009), a distorted molecule. Atoms in the order of the SMILES, hydrogens last

**C=C[C@H](CC(=O)O)S/C=C/[C@@H]1CO1**

Energy above the relaxed shape: 0.667 eV

| atom | x (Å) | y (Å) | z (Å) | Fx (eV/Å) | Fy (eV/Å) | Fz (eV/Å) |
| --- | --- | --- | --- | --- | --- | --- |
| C1 | 2.936 | 2.856 | -1.200 | -5.574 | -8.148 | 4.912 |
| C2 | 1.549 | 2.670 | -1.102 | 2.822 | 1.365 | -0.787 |
| C3 | 0.763 | 1.575 | -0.449 | 0.366 | -0.001 | 0.017 |
| C4 | 1.605 | 0.597 | 0.367 | 0.049 | 0.032 | 0.004 |
| C5 | 0.719 | -0.314 | 1.178 | -0.008 | -0.036 | 0.020 |
| O6 | -0.151 | 0.095 | 1.911 | -0.012 | 0.020 | 0.000 |
| O7 | 0.970 | -1.608 | 0.984 | -0.005 | -0.013 | -0.005 |
| S8 | -0.159 | 0.750 | -1.807 | 0.012 | 0.003 | -0.047 |
| C9 | -1.315 | -0.168 | -0.852 | 0.000 | 0.075 | 0.038 |
| C10 | -1.415 | -1.494 | -0.941 | 0.001 | -0.064 | -0.020 |
| C11 | -2.277 | -2.315 | -0.061 | 0.012 | 0.019 | 0.036 |
| C12 | -2.648 | -1.889 | 1.287 | -0.036 | -0.036 | 0.007 |
| O13 | -1.596 | -2.853 | 1.106 | -0.005 | 0.004 | -0.020 |
| H14 | 3.360 | 3.584 | -1.638 | 2.889 | 5.142 | -3.098 |
| H15 | 3.518 | 2.019 | -0.678 | -0.357 | 1.614 | -0.999 |
| H16 | 0.951 | 3.429 | -1.592 | -0.238 | -0.028 | 0.015 |
| H17 | 0.010 | 2.018 | 0.208 | 0.037 | 0.035 | -0.026 |
| H18 | 2.260 | 0.015 | -0.276 | 0.005 | -0.009 | -0.007 |
| H19 | 2.212 | 1.169 | 1.073 | -0.010 | -0.004 | -0.014 |
| H20 | 0.217 | -2.113 | 1.350 | 0.015 | 0.013 | -0.006 |
| H21 | -1.925 | 0.397 | -0.156 | 0.006 | -0.012 | -0.007 |
| H22 | -0.773 | -2.033 | -1.627 | 0.000 | 0.004 | 0.009 |
| H23 | -2.899 | -3.060 | -0.542 | -0.005 | -0.008 | -0.009 |
| H24 | -2.306 | -0.934 | 1.660 | 0.007 | 0.020 | 0.002 |
| H25 | -3.546 | -2.295 | 1.734 | 0.024 | 0.012 | -0.016 |